**Electron affinities of radicals (calculated, gas phase, 298.15 K, ±2 kJ/mol)**

radical: anion | electron affinity (kJ/mol)
- [NH]c1ccc(NC(=S)NS)cc1: [NH-]c1ccc(NC(=S)NS)cc1 | 209.1
- Nc1ccc([N]C(=S)NS)cc1: Nc1ccc([N-]C(=S)NS)cc1 | 269.5
- Nc1ccc(NC(=S)[N]S)cc1: Nc1ccc(NC(=S)[N-]S)cc1 | 265.9
- Nc1ccc(NC(=S)N[S])cc1: Nc1ccc(NC(=S)N[S-])cc1 | 250.5
- [NH]c1ccc(NC(=S)N[SiH3])cc1: [NH-]c1ccc(NC(=S)N[SiH3])cc1 | 224.4
- Nc1ccc([N]C(=S)N[SiH3])cc1: Nc1ccc([N-]C(=S)N[SiH3])cc1 | 270.4
- Nc1ccc(NC(=S)[N][SiH3])cc1: Nc1ccc(NC(=S)[N-][SiH3])cc1 | 305.6
- [O]C(=O)NC(=S)NC1CO1: O=C([O-])NC(=S)NC1CO1 | 407.1
- O=C(O)[N]C(=S)NC1CO1: O=C(O)[N-]C(=S)NC1CO1 | 327.6
- O=C(O)NC(=S)[N]C1CO1: O=C(O)NC(=S)[N-]C1CO1 | 343.3
- [O]C(=O)NC(=S)Nc1ccc(Cl)cc1: O=C([O-])NC(=S)Nc1ccc(Cl)cc1 | 415.6
- O=C(O)[N]C(=S)Nc1ccc(Cl)cc1: O=C(O)[N-]C(=S)Nc1ccc(Cl)cc1 | 354.9
- O=C(O)NC(=S)[N]c1ccc(Cl)cc1: O=C(O)NC(=S)[N-]c1ccc(Cl)cc1 | 346.3
- O=C[N]C(=S)NC=O: O=C[N-]C(=S)NC=O | 364.9
- O=C[N]C(=S)Nc1ccco1: O=C[N-]C(=S)Nc1ccco1 | 343.7
- O=CNC(=S)[N]c1ccco1: O=CNC(=S)[N-]c1ccco1 | 310.5
- O=[N+]([O-])NC(=S)[N]CF: O=[N+]([O-])NC(=S)[N-]CF | 359.8
- O=[N+]([O-])c1ccc([N]C(=S)NCO)cc1: O=[N+]([O-])c1ccc([N-]C(=S)NCO)cc1 | 346.9
- O=[N+]([O-])c1ccc(NC(=S)[N]CO)cc1: O=[N+]([O-])c1ccc(NC(=S)[N-]CO)cc1 | 379.0